Relaxed molecules, computed positions (Å). Atoms in the order of the SMILES, hydrogens last

# O=[N+]([O-])c1ccc(CN=C=S)cc1

atom x y z
O1 2.179 -1.503 3.083
N2 1.075 -0.990 2.981
O3 0.352 -0.692 3.920
C4 0.578 -0.711 1.626
C5 1.375 -1.044 0.545
C6 0.897 -0.776 -0.732
C7 -0.353 -0.190 -0.913
C8 -0.853 0.130 -2.296
N9 -0.788 1.545 -2.574
C10 -0.611 2.587 -2.013
S11 -0.394 4.010 -1.379
C12 -1.130 0.135 0.200
C13 -0.670 -0.124 1.481
H14 2.339 -1.496 0.709
H15 1.504 -1.023 -1.593
H16 -0.262 -0.388 -3.049
H17 -1.889 -0.184 -2.415
H18 -2.099 0.596 0.062
H19 -1.252 0.117 2.355

# C=CCC[C@H](F)c1cccs1

C5 [C@H]: H19, F6, C7 anticlockwise seen from C4

atom x y z
C1 1.405 -1.962 1.283
C2 1.707 -1.700 0.013
C3 1.740 -0.329 -0.588
C4 0.748 -0.169 -1.742
C5 -0.694 -0.328 -1.299
F6 -1.499 -0.225 -2.437
C7 -1.133 0.671 -0.284
C8 -1.625 0.411 0.965
C9 -1.906 1.591 1.706
C10 -1.620 2.723 0.998
S11 -1.008 2.364 -0.559
H12 1.398 -2.973 1.664
H13 1.163 -1.164 1.975
H14 1.938 -2.525 -0.655
H15 2.741 -0.128 -0.974
H16 1.536 0.415 0.183
H17 0.862 0.815 -2.199
H18 0.943 -0.914 -2.515
H19 -0.860 -1.323 -0.883
H20 -1.775 -0.594 1.334
H21 -2.306 1.599 2.708
H22 -1.752 3.748 1.302

# C=C(CO/C=C/SC)S(C)(=O)=O

C5=C6 E: O4 and S7 on opposite sides

atom x y z
C1 -2.871 -0.114 0.732
C2 -1.642 -0.610 0.823
C3 -0.418 -0.074 0.146
O4 -0.743 1.165 -0.447
C5 0.261 1.776 -1.121
C6 1.517 1.342 -1.274
S7 2.691 2.376 -2.069
C8 3.079 1.361 -3.511
S9 -1.386 -2.084 1.764
C10 -0.686 -1.496 3.276
O11 -2.655 -2.666 2.073
O12 -0.377 -2.842 1.080
H13 -3.057 0.774 0.145
H14 -3.691 -0.604 1.234
H15 0.399 0.059 0.863
H16 -0.077 -0.789 -0.608
H17 -0.067 2.719 -1.536
H18 1.864 0.400 -0.872
H19 3.849 1.888 -4.070
H20 3.465 0.392 -3.205
H21 2.200 1.233 -4.136
H22 -0.478 -2.384 3.869
H23 0.237 -0.961 3.068
H24 -1.410 -0.860 3.776

# C=CCN(C(=O)O)P(C)C

atom x y z
C1 2.801 -0.198 -1.640
C2 1.529 -0.583 -1.702
C3 0.377 0.372 -1.622
N4 -0.449 0.142 -0.424
C5 -1.406 -0.827 -0.434
O6 -2.115 -1.141 0.497
O7 -1.504 -1.444 -1.640
P8 0.043 0.993 1.017
C9 0.337 -0.363 2.205
C10 -1.544 1.639 1.650
H11 3.611 -0.912 -1.697
H12 3.065 0.846 -1.531
H13 1.276 -1.633 -1.802
H14 0.750 1.392 -1.562
H15 -0.257 0.288 -2.500
H16 -2.213 -2.086 -1.526
H17 -0.527 -1.016 2.306
H18 1.205 -0.937 1.884
H19 0.569 0.090 3.170
H20 -2.275 0.853 1.819
H21 -1.940 2.371 0.947
H22 -1.331 2.156 2.586

# C=C[C@H](N/C=C/CCO)B(O)O

C3 [C@H]: H16, N4, B10 anticlockwise seen from C2
C5=C6 E: N4 and C7 on opposite sides

atom x y z
C1 1.712 0.538 3.562
C2 1.469 -0.443 2.695
C3 0.861 -0.248 1.337
N4 -0.288 -1.138 1.180
C5 -0.960 -1.104 -0.036
C6 -0.871 -0.152 -0.974
C7 -1.714 -0.157 -2.210
C8 -2.608 1.063 -2.318
O9 -1.768 2.208 -2.414
B10 1.998 -0.507 0.245
O11 2.311 -1.801 -0.026
O12 2.721 0.478 -0.362
H13 2.191 0.344 4.511
H14 1.434 1.562 3.345
H15 1.758 -1.459 2.944
H16 0.493 0.781 1.277
H17 -0.088 -2.079 1.483
H18 -1.645 -1.932 -0.175
H19 -0.202 0.691 -0.853
H20 -1.086 -0.185 -3.104
H21 -2.344 -1.050 -2.227
H22 -3.245 0.983 -3.204
H23 -3.248 1.130 -1.433
H24 -2.322 2.990 -2.432
H25 3.017 -1.873 -0.671
H26 2.430 1.362 -0.134

# COc1ccc(COC(=O)/C=C/N(C)C)cc1

C11=C12 E: C9 and N13 on opposite sides

atom x y z
C1 5.227 -2.207 -0.752
O2 4.116 -2.783 -1.410
C3 2.901 -2.620 -0.822
C4 1.821 -3.192 -1.495
C5 0.545 -3.078 -0.972
C6 0.314 -2.396 0.226
C7 -1.077 -2.259 0.767
O8 -1.748 -1.105 0.223
C9 -1.548 0.056 0.889
O10 -0.888 0.130 1.904
C11 -2.225 1.158 0.218
C12 -2.120 2.393 0.760
N13 -2.719 3.527 0.324
C14 -2.179 4.806 0.730
C15 -3.443 3.498 -0.926
C16 1.399 -1.832 0.886
C17 2.691 -1.938 0.374
H18 5.117 -1.124 -0.666
H19 6.091 -2.436 -1.367
H20 5.364 -2.636 0.241
H21 2.007 -3.721 -2.418
H22 -0.288 -3.525 -1.500
H23 -1.070 -2.181 1.852
H24 -1.696 -3.099 0.460
H25 -2.775 0.943 -0.684
H26 -1.515 2.502 1.652
H27 -2.980 5.540 0.795
H28 -1.425 5.173 0.028
H29 -1.720 4.706 1.711
H30 -2.774 3.350 -1.780
H31 -3.972 4.440 -1.050
H32 -4.171 2.689 -0.914
H33 1.230 -1.288 1.804
H34 3.511 -1.488 0.912